Electron affinities of radicals (computed, gas phase, 298.15 K, ±1.9 kJ/mol)

radical: anion; electron affinity (kJ/mol)
[CH2]S(=O)(=O)C=CC=C=O: [CH2-]S(=O)(=O)C=CC=C=O; 233
N#C[CH]C=CC=C=O: N#C[CH-]C=CC=C=O; 166
[NH]C(=O)C=CC=C=O: [NH-]C(=O)C=CC=C=O; 300